# Enthalpies of isomers of C16H18 (computed, gas phase, 298.15 K, from a machine-learned potential, ±0.7 kcal/mol)

isomer: relative enthalpy (kcal/mol)
- CC#C[C@@H]1C=CCC[C@H]1c1ccc(C)cc1: 0.0
- CC#C[C@@H]1C=CCC[C@@H]1Cc1ccccc1: 0.9
- C#CC[C@@H]1CCC=C[C@H]1c1ccc(C)cc1: 1.3